# Electron affinities of radicals (computed, isolated molecules, 298.15 K, ±2 kJ/mol)

| radical | anion | electron affinity (kJ/mol) |
| --- | --- | --- |
| C=CC[N]S(=O)(=O)c1ccccc1 | C=CC[N-]S(=O)(=O)c1ccccc1 | 309.2 |
| [C]#CC(C)(C)CS(C)(=O)=O | [C-]#CC(C)(C)CS(C)(=O)=O | 346.3 |
| C#CC(C)(C)[CH]S(C)(=O)=O | C#CC(C)(C)[CH-]S(C)(=O)=O | 216.7 |
| C#CC(C)(C)CS([CH2])(=O)=O | C#CC(C)(C)CS([CH2-])(=O)=O | 230.0 |